**Heats of reaction (computed, gas phase, 298.15 K, machine-learned potential, ±3 kJ/mol)**

reaction	heat of reaction (kJ/mol)	ΔG (kJ/mol)
CSCNC(=O)NCN + chlorine, ClCl → NCNC(=O)NCSCCl + hydrogen chloride, Cl	-115	-108
CSCNC(=O)NCN + water, O → CSCNC(=O)O + NCN	20	15
CSCNC(=O)NCN + chlorine, ClCl → CSC(Cl)NC(=O)NCN + hydrogen chloride, Cl	-117	-114
CSCNC(=O)NCN + water, O → CSCN + NCNC(=O)O	15	7
CC(CS(C)(=O)=O)C1CCCCO1 + methane, C → CC(C)C1CCCCO1 + dimethyl sulfone, CS(C)(=O)=O	15	5
CC(CS(C)(=O)=O)C1CCCCO1 + chlorine, ClCl → CS(=O)(=O)CC(CCl)C1CCCCO1 + hydrogen chloride, Cl	-124	-121
CC(CS(C)(=O)=O)C1CCCCO1 + methane, C → CCC1CCCCO1 + CCS(C)(=O)=O	15	2
CC(CS(C)(=O)=O)C1CCCCO1 + chlorine, ClCl → CC(CS(C)(=O)=O)C1OCCCC1Cl + hydrogen chloride, Cl	-128	-126